Calculated geometry (isolated molecules, Å, at the energy minimum):

31
C9H18N2OS
H 1.199 -0.204 1.322
O 1.580 0.032 -1.468
S 0.341 2.576 1.997
H 2.688 -1.621 -0.364
C 0.636 1.669 0.464
N 0.720 -1.978 -0.499
C -1.495 0.544 2.321
H 2.072 -1.558 -2.722
H -2.686 -0.723 -0.152
H 0.841 -0.441 -3.356
H 0.525 -2.487 -1.350
C -1.824 -0.058 -0.172
H -2.208 0.959 -0.261
H -1.177 -1.258 -1.897
H -1.710 2.528 3.150
C -0.975 -0.209 1.100
C 0.438 0.167 0.633
H -0.831 0.459 -2.054
H -0.945 0.212 3.204
H -0.019 2.072 -0.311
H 2.534 0.072 -3.241
C -1.372 2.057 2.228
C 0.521 -0.559 -0.717
H -1.973 2.462 1.412
H 1.658 1.886 0.165
C -0.872 -0.368 -1.346
N 2.032 -2.344 -0.081
H -2.545 0.277 2.476
C 1.755 -0.513 -2.761
H -0.947 -1.270 1.350
H 2.036 -2.379 0.929

Structure: CO[C@]1(NN)CC[C@@H]2CCSC[C@@H]21

49
C14H25N3O6S
C -0.558 -1.517 0.111
C 2.428 0.931 2.267
C -1.752 -1.140 1.001
H -1.498 -0.240 1.568
H -2.075 -2.155 -1.919
C 1.200 2.233 -1.629
H 1.597 2.974 -2.323
C -3.229 0.363 -0.142
O -0.721 -2.788 -0.498
H -2.756 1.742 -1.667
S 2.925 2.569 2.688
C -0.181 -0.475 -0.974
C -0.891 0.884 -1.035
H 0.476 0.388 -3.545
H -0.811 1.392 -0.070
O 2.497 -1.200 2.110
C 0.723 -3.142 1.567
H -1.906 -1.958 1.703
N 4.413 2.424 3.313
C -0.204 1.819 -2.056
H 0.190 2.004 -4.168
H -3.385 -2.694 -0.260
H 5.089 2.090 2.640
C -0.184 1.253 -3.473
H 1.891 1.389 -1.631
O 2.062 3.010 3.729
H 0.894 -0.318 -0.906
H -3.070 1.063 0.686
H -0.815 2.727 -2.074
C 1.234 0.565 1.619
O -2.976 -0.958 0.317
H -0.345 -0.976 -1.928
O 3.040 3.282 1.461
H -4.286 0.377 -0.399
H -1.529 -3.855 -1.965
H -0.254 -3.582 1.744
H 4.424 1.893 4.173
H 1.216 2.673 -0.632
O -2.961 -3.480 -0.625
C -1.844 -3.040 -1.321
C 1.333 -0.802 1.542
H -2.569 0.069 -2.156
H 0.438 1.211 1.313
H -1.176 0.953 -3.813
N 0.567 -1.787 1.027
C -2.388 0.767 -1.335
N 3.195 -0.079 2.584
H 1.267 -3.781 0.877
H 1.266 -3.080 2.504

Structure: CC(C)[C@H]1CCOC[C@](OCO)(N(C)c2cc(S(N)(=O)=O)no2)C1

49
C14H25N3O6S
C 1.994 -1.220 -2.257
H 2.565 0.760 -1.571
N -2.076 2.868 -0.156
H 1.393 -0.218 0.540
C 0.969 -0.733 -3.276
C 3.032 -0.136 -1.983
H -3.127 -2.456 0.045
H 0.359 0.201 -0.819
C -0.682 2.521 1.608
O 0.807 -2.641 1.850
C 1.315 -1.746 -0.979
H 0.001 2.732 2.408
O -3.822 -0.776 -0.766
H 2.891 -3.203 -0.738
N -2.103 5.729 -0.440
H -3.622 0.165 -0.753
H 2.513 -2.076 -2.699
H 1.084 -4.190 0.525
C -0.464 -2.377 1.303
N -0.929 0.033 1.605
H -1.779 5.434 -1.350
H 0.223 -1.501 -3.484
H -1.198 -2.441 2.108
H -3.026 -1.026 1.122
H 0.526 -2.429 -1.314
C 1.658 -3.373 0.975
C 2.302 -2.528 -0.109
H 1.460 -0.471 -4.213
C 0.664 -0.619 -0.168
C -1.123 1.311 1.146
O 0.181 5.486 0.435
H -0.140 -0.986 3.258
H 0.882 0.336 2.695
O -1.754 5.638 1.990
C -1.323 3.437 0.747
H -0.717 -3.132 0.556
C -0.591 -1.017 0.600
H 3.527 0.153 -2.909
H 0.441 0.153 -2.924
C -2.926 -1.386 0.095
H -0.633 0.683 3.556
S -1.170 5.196 0.771
C -0.154 0.015 2.844
H 3.004 -1.833 0.357
H -3.085 5.551 -0.292
H 3.800 -0.468 -1.286
H 2.424 -3.812 1.612
O -1.961 1.496 0.101
O -1.610 -1.107 -0.364

Structure: CC(C)[C@H]1CCOC[C@@](OCO)(N(C)c2cc(S(N)(=O)=O)no2)C1